Computed enthalpies of homolysis (isolated molecules, 298.15 K, ±2 kJ/mol)

COC(=O)CC(=O)OCBr:

bond: radicals formed, enthalpy of homolysis (kJ/mol)
- C-O: C[O] + O=[C]CC(=O)OCBr, 421.7
- C-H: [CH2]OC(=O)CC(=O)OCBr + [H], 418.6
- C-H: COC(=O)CC(=O)O[CH]Br + [H], 418.2
- C-H: COC(=O)[CH]C(=O)OCBr + [H], 404.8
- C-O: COC(=O)C[C]=O + [O]CBr, 403.5
- C-O: [CH3] + [O]C(=O)CC(=O)OCBr, 374.9
- C-C: [CH2]C(=O)OC + O=[C]OCBr, 369.5
- C-O: COC(=O)CC([O])=O + [CH2]Br, 367.4
- C-C: CO[C]=O + [CH2]C(=O)OCBr, 364.4
- C-Br: [CH2]OC(=O)CC(=O)OC + [Br], 286.0

CC(=O)CCC(C)S(C)(=O)=O:

- C-H: [CH2]S(=O)(=O)C(C)CCC(C)=O + [H], 437.4
- C-H: [CH2]C(CCC(C)=O)S(C)(=O)=O + [H], 422.9
- C-H: [CH2]C(=O)CCC(C)S(C)(=O)=O + [H], 406.5
- C-H: CC(=O)C[CH]C(C)S(C)(=O)=O + [H], 406.4
- C-H: C[C](CCC(C)=O)S(C)(=O)=O + [H], 405.0
- C-H: CC(=O)[CH]CC(C)S(C)(=O)=O + [H], 387.8
- C-C: [CH2]CC(C)=O + C[CH]S(C)(=O)=O, 383.4
- C-C: CC(=O)CC[CH]S(C)(=O)=O + [CH3], 375.4
- C-C: [CH3] + CC(CC[C]=O)S(C)(=O)=O, 361.0
- C-C: C[C]=O + [CH2]CC(C)S(C)(=O)=O, 360.0
- C-C: [CH2]C(C)=O + [CH2]C(C)S(C)(=O)=O, 356.3
- C-S: C[CH]CCC(C)=O + C[S](=O)=O, 307.8
- C-S: CC(=O)CCC(C)[S](=O)=O + [CH3], 295.0

COC(=O)CC(C#N)S(C)=O:

- C-C: COC(=O)C[CH]S(C)=O + [C]#N, 484.6
- C-O: C[O] + CS(=O)C(C#N)C[C]=O, 426.0
- C-H: [CH2]S(=O)C(C#N)CC(=O)OC + [H], 424.9
- C-H: [CH2]OC(=O)CC(C#N)S(C)=O + [H], 420.1
- C-H: COC(=O)[CH]C(C#N)S(C)=O + [H], 400.5
- C-C: CO[C]=O + [CH2]C(C#N)S(C)=O, 386.5
- C-H: COC(=O)C[C](C#N)S(C)=O + [H], 383.4
- C-O: [CH3] + CS(=O)C(C#N)CC([O])=O, 377.9
- C-C: [CH2]C(=O)OC + CS(=O)[CH]C#N, 333.4
- C-S: COC(=O)CC(C#N)[S]=O + [CH3], 235.3
- C-S: COC(=O)C[CH]C#N + C[S]=O, 184.4

Cc1ccc2ccc(-c3ccccc3)nc2c1:

- C-H: Cc1[c]c2nc(-c3ccccc3)ccc2cc1 + [H], 480.4
- C-H: Cc1ccc2ccc(-c3[c]cccc3)nc2c1 + [H], 477.4
- C-C: Cc1ccc2cc[c]nc2c1 + [c]1ccccc1, 473.8
- C-H: Cc1[c]cc2ccc(-c3ccccc3)nc2c1 + [H], 472.0
- C-H: Cc1ccc2ccc(-c3cc[c]cc3)nc2c1 + [H], 472.0
- C-H: Cc1c[c]c2ccc(-c3ccccc3)nc2c1 + [H], 471.3
- C-H: Cc1ccc2ccc(-c3c[c]ccc3)nc2c1 + [H], 470.5
- C-H: Cc1ccc2[c]cc(-c3ccccc3)nc2c1 + [H], 469.8
- C-H: Cc1ccc2c[c]c(-c3ccccc3)nc2c1 + [H], 466.9
- C-C: [CH3] + [c]1ccc2ccc(-c3ccccc3)nc2c1, 433.9
- C-H: [CH2]c1ccc2ccc(-c3ccccc3)nc2c1 + [H], 373.0

CC(CCC(N)=O)C(N)=O:

- N-H: CC(CCC(N)=O)C([NH])=O + [H], 475.4
- N-H: CC(CCC([NH])=O)C(N)=O + [H], 474.1
- C-H: [CH2]C(CCC(N)=O)C(N)=O + [H], 426.1
- C-N: CC(CC[C]=O)C(N)=O + [NH2], 422.6
- C-N: CC([C]=O)CCC(N)=O + [NH2], 421.9
- C-H: CC([CH]CC(N)=O)C(N)=O + [H], 413.6
- C-H: CC(C[CH]C(N)=O)C(N)=O + [H], 398.2
- C-H: C[C](CCC(N)=O)C(N)=O + [H], 394.4
- C-C: [CH2]CC(C)C(N)=O + N[C]=O, 381.5
- C-C: [CH2]C(C)C(N)=O + [CH2]C(N)=O, 379.8
- C-C: C[CH]CCC(N)=O + N[C]=O, 375.7
- C-C: C[CH]C(N)=O + [CH2]CC(N)=O, 361.5
- C-C: [CH3] + NC(=O)[CH]CCC(N)=O, 359.2

O=CC1CC(c2ccccc2)CO1:

- C-H: O=CC1CC(c2cc[c]cc2)CO1 + [H], 473.0
- C-H: O=CC1CC(c2c[c]ccc2)CO1 + [H], 471.3
- C-H: O=CC1CC(c2[c]cccc2)CO1 + [H], 468.0
- C-C: O=CC1C[CH]CO1 + [c]1ccccc1, 422.8
- C-H: O=CC1[CH]C(c2ccccc2)CO1 + [H], 410.3
- C-H: O=CC1CC(c2ccccc2)[CH]O1 + [H], 395.0
- C-H: O=[C]C1CC(c2ccccc2)CO1 + [H], 374.6
- C-H: O=CC1C[C](c2ccccc2)CO1 + [H], 358.3
- C-H: O=C[C]1CC(c2ccccc2)CO1 + [H], 328.9
- C-C: [CH]=O + [CH]1CC(c2ccccc2)CO1, 325.3

COc1cccc(C=CCS)c1:

- C-C: COc1c[c]ccc1 + [CH]=CCS, 489.8
- C-H: COc1cc[c]c(C=CCS)c1 + [H], 474.1
- C-H: COc1[c]ccc(C=CCS)c1 + [H], 473.3
- C-H: COc1c[c]cc(C=CCS)c1 + [H], 470.8
- C-H: COc1[c]c(C=CCS)ccc1 + [H], 469.1
- C-H: COc1cccc(C=[C]CS)c1 + [H], 458.1
- C-H: COc1cccc([C]=CCS)c1 + [H], 436.7
- C-O: C[O] + SCC=Cc1c[c]ccc1, 426.5
- C-H: [CH2]Oc1cccc(C=CCS)c1 + [H], 408.5
- C-C: [CH]=Cc1cccc(OC)c1 + [CH2]S, 398.6
- S-H: COc1cccc(C=CC[S])c1 + [H], 366.9
- C-H: COc1cccc(C=C[CH]S)c1 + [H], 332.2
- C-O: [CH3] + [O]c1cccc(C=CCS)c1, 273.0
- C-S: [CH2]C=Cc1cccc(OC)c1 + [SH], 235.0

CC(C)C=CC(=O)O:

- C-H: CC(C)C=[C]C(=O)O + [H], 472.1
- O-H: CC(C)C=CC([O])=O + [H], 457.6
- C-H: CC(C)[C]=CC(=O)O + [H], 456.2
- C-O: CC(C)C=C[C]=O + [OH], 454.0
- C-C: [CH]=CC(C)C + O=[C]O, 442.0
- C-H: [CH2]C(C)C=CC(=O)O + [H], 427.4
- C-C: C[CH]C + [CH]=CC(=O)O, 425.2
- C-H: C[C](C)C=CC(=O)O + [H], 334.7
- C-C: [CH3] + C[CH]C=CC(=O)O, 301.6